## Computed bond strengths of C=CCOC(=O)C(N)C(C)(C)C (gas phase, 298.15 K, some bonds left out, ±2 kJ/mol)

bond: radicals formed | bond dissociation enthalpy (kJ/mol)
C-C: C=CCOC(=O)[CH]N + C[C](C)C (tert-butyl radical) | 282.4
C-N: C=CCOC(=O)[CH]C(C)(C)C + [NH2] (amino radical) | 338.5
C-H: C=CCOC(=O)[C](N)C(C)(C)C + [H] (hydrogen atom) | 340.8
C-H: C=C[CH]OC(=O)C(N)C(C)(C)C + [H] (hydrogen atom) | 348.5
C-C: C=CCO[C]=O + CC(C)(C)[CH]N | 361.6
C-C: C=CCOC(=O)C(N)[C](C)C + [CH3] (methyl radical) | 363.9
C-O: C=CC[O] + CC(C)(C)C(N)[C]=O | 415.7
C-C: [CH]=C (vinyl radical) + [CH2]OC(=O)C(N)C(C)(C)C | 416.6
N-H: C=CCOC(=O)C([NH])C(C)(C)C + [H] (hydrogen atom) | 422.0
C-H: [CH2]C(C)(C)C(N)C(=O)OCC=C + [H] (hydrogen atom) | 428.2
C-H: C=[C]COC(=O)C(N)C(C)(C)C + [H] (hydrogen atom) | 458.5
C-H: [CH]=CCOC(=O)C(N)C(C)(C)C + [H] (hydrogen atom) | 465.6